Calculated tautomeric equilibria (gas phase, 298.15 K, from a machine-learned potential, ±1.2 kJ/mol)

tautomer A: tautomer B, ΔH (A to B) (kJ/mol), ΔG (A to B) (kJ/mol)
- CS(=O)C1=NOCC1: CS(=O)C1=CCON1, 64, 65
- FC1=NOCC1: FC1=CCON1, 72, 72
- O=C(O)CC1=NOCC1: O=C(O)C=C1CCON1, 36, 39
- O=C(O)CC1=NOCC1: OC(O)=CC1=NOCC1, 49, 54
- O=[N+]([O-])C1=NOCC1: O=[N+]([O-])C1=CCON1, 59, 61
- OC1=NOCC1: O=C1CCON1, -12, -12
- OC1=NOCC1: OC1=CCON1, 85, 83
- SC1=NOCC1: SC1=CCON1, 69, 68
- SC1=NOCC1: S=C1CCON1, 11, 12